# Calculated acidities (gas phase, 298.15 K, from a machine-learned potential, ±2 kJ/mol)

## CSCC(C)(C)CO

{"ion_formed": "CSCC(C)(C)C[O-]", "atom": "O", "deprotonation_enthalpy_kj_per_mol": 1533}

## CSCC(C)(C)O

{"ion_formed": "CSCC(C)(C)[O-]", "atom": "O", "deprotonation_enthalpy_kj_per_mol": 1543}

## CSCC(C)(C)OC(C)=O

{"ion_formed": "[CH2-]C(=O)OC(C)(C)CSC", "atom": "C", "deprotonation_enthalpy_kj_per_mol": 1530}

## CSCC(C)(C)S(C)(=O)=O

{"ion_formed": "[CH2-]S(=O)(=O)C(C)(C)CSC", "atom": "C", "deprotonation_enthalpy_kj_per_mol": 1514}